## Heats of reaction (computed, isolated molecules, 298.15 K, from a machine-learned potential, ±3 kJ/mol)

reaction: type | reaction enthalpy (kJ/mol)
- O=Cc1nccc(S)n1 + O[N+](=O)[O-] ⇌ O=Cc1nc(S)cc([N+](=O)[O-])n1 + O: nitration of the aromatic ring with nitric acid | -105
- O=Cc1nccc(S)n1 + O[N+](=O)[O-] ⇌ O=Cc1ncc([N+](=O)[O-])c(S)n1 + O: nitration of the aromatic ring with nitric acid | -99
- O=Cc1nccc(S)n1 + NO ⇌ ON=Cc1nccc(S)n1 + O: oxime formation | -66
- O=Cc1nccc(S)n1 + [H][H] ⇌ OCc1nccc(S)n1: hydrogenation of the C=O bond | -95
- O=Cc1nccc(S)n1 + CO ⇌ COC(O)c1nccc(S)n1: addition of methanol to the carbonyl group | -61
- O=Cc1nccc(S)n1 + CN ⇌ CN=Cc1nccc(S)n1 + O: imine formation with methylamine | -29
- O=Cc1nccc(S)n1 + O ⇌ OC(O)c1nccc(S)n1: hydration of the carbonyl group | -40
- O=Cc1nccc(S)n1 + C ⇌ C=O + Cc1nccc(S)n1: exchange of groups with methane | 22
- CC1NC1OC(F)(F)F + ClCl ⇌ CC1NC1(Cl)OC(F)(F)F + Cl: chlorination of a saturated carbon | -115
- CC1NC1OC(F)(F)F + ClCl ⇌ CC1(Cl)NC1OC(F)(F)F + Cl: chlorination of a saturated carbon | -128
- C=Cc1nccc(F)n1 + O ⇌ CC(O)c1nccc(F)n1: addition of water to the C=C bond | -46
- C=Cc1nccc(F)n1 + ClCl ⇌ C=Cc1nc(F)cc(Cl)n1 + Cl: chlorination of the aromatic ring | -125
- C=Cc1nccc(F)n1 + Cl ⇌ CC(Cl)c1nccc(F)n1: addition of hydrogen chloride to the C=C bond | -52
- C=Cc1nccc(F)n1 + O ⇌ OCCc1nccc(F)n1: addition of water to the C=C bond | -35
- C=Cc1nccc(F)n1 + C=CC=C ⇌ Fc1ccnc(C2CC=CCC2)n1: Diels-Alder reaction with 1,3-butadiene | -158
- C=Cc1nccc(F)n1 + Br ⇌ CC(Br)c1nccc(F)n1: addition of hydrogen bromide to the C=C bond | -63
- C=Cc1nccc(F)n1 + O[N+](=O)[O-] ⇌ C=Cc1nc(F)cc([N+](=O)[O-])n1 + O: nitration of the aromatic ring with nitric acid | -107
- C=Cc1nccc(F)n1 + Br ⇌ Fc1ccnc(CCBr)n1: addition of hydrogen bromide to the C=C bond | -63